**Bond strengths of C=COCc1ccccc1 (computed, isolated molecules, 298.15 K, ±2 kJ/mol)**

bond,radicals formed,bond dissociation enthalpy (kJ/mol)
C-O,C=C[O] + [CH2]c1ccccc1 (benzyl radical),220
C-H,C=CO[CH]c1ccccc1 + [H] (hydrogen atom),357
C-C,[CH2]OC=C + [c]1ccccc1 (phenyl radical),420
C-O,[CH]=C (vinyl radical) + [O]Cc1ccccc1,421
C-H,C=[C]OCc1ccccc1 + [H] (hydrogen atom),457
C-H,C=COCc1[c]cccc1 + [H] (hydrogen atom),471
C-H,C=COCc1c[c]ccc1 + [H] (hydrogen atom),471
C-H,[CH]=COCc1ccccc1 + [H] (hydrogen atom),472
C-H,C=COCc1cc[c]cc1 + [H] (hydrogen atom),472